Bonds broken and formed (computed, gas phase, 298.15 K, bond dissociation enthalpies in kJ/mol, ±1.9 kJ/mol)

Nc1coc(Br)n1 + ammonia (N) → NBr + Nc1cocn1
Broken: Br-C in Nc1coc(Br)n1 352, N-H in ammonia (N) 449
Formed: Br-N in NBr 218, C-H in Nc1cocn1 497
ΔH = 801 - 715 = 86 kJ/mol

Nc1coc(C2CC2)n1 + chloromethane (CCl) → methylamine (CN) + Clc1coc(C2CC2)n1
Broken: N-C in Nc1coc(C2CC2)n1 459, C-Cl in chloromethane (CCl) 350
Formed: N-C in methylamine (CN) 352, C-Cl in Clc1coc(C2CC2)n1 420
ΔH = 809 - 772 = 37 kJ/mol

Nc1coc(C=O)n1 + bromine (BrBr) → O=Cc1nc(Br)co1 + NBr
Broken: C-N in Nc1coc(C=O)n1 464, Br-Br in bromine (BrBr) 192
Formed: C-Br in O=Cc1nc(Br)co1 355, N-Br in NBr 218
ΔH = 656 - 573 = 83 kJ/mol

Nc1coc(F)n1 + hydrogen sulfide (S) → Nc1coc(S)n1 + hydrogen fluoride (F)
Broken: C-F in Nc1coc(F)n1 551, S-H in hydrogen sulfide (S) 380
Formed: C-S in Nc1coc(S)n1 392, F-H in hydrogen fluoride (F) 570
ΔH = 931 - 962 = -31 kJ/mol

Nc1coc(N)n1 + water (O) → Nc1nc(O)co1 + ammonia (N)
Broken: C-N in Nc1coc(N)n1 460, O-H in water (O) 496
Formed: C-O in Nc1nc(O)co1 493, N-H in ammonia (N) 449
ΔH = 956 - 942 = 14 kJ/mol